**Conformers (calculated, isolated molecules, atoms numbered as in the SMILES, hydrogens last, ±0.1 kcal/mol)**

**O=C[C@]12N[C@H](C(=O)O[C@H]3CCCCCCO3)O[C@H]1O[C@H]([N+](=O)[O-])O2**

conformer	shape	relative energy (kcal/mol)
1	O1-C2-C3-N4 19°; N4-C5-C6-O7 -18°; C5-C6-O8-C9 174°; C6-O8-C9-C10 85°; O19-C20-N21-O22 -59°	0.00
2	O1-C2-C3-N4 19°; N4-C5-C6-O7 -15°; C5-C6-O8-C9 169°; C6-O8-C9-C10 154°; O19-C20-N21-O22 -57°	0.09
3	O1-C2-C3-N4 20°; N4-C5-C6-O7 -16°; C5-C6-O8-C9 173°; C6-O8-C9-C10 155°; O19-C20-N21-O22 -58°	0.75
4	O1-C2-C3-N4 17°; N4-C5-C6-O7 -141°; C5-C6-O8-C9 173°; C6-O8-C9-C10 169°; O19-C20-N21-O22 -59°; hydrogen bond N4-H···O1 2.19 Å	1.21
5	O1-C2-C3-N4 -106°; N4-C5-C6-O7 -116°; C5-C6-O8-C9 179°; C6-O8-C9-C10 86°; O19-C20-N21-O22 -49°	6.85

**O=C[C@]12N[C@H](C(=O)O[C@@H]3CCCCCCO3)O[C@@H]1O[C@H]([N+](=O)[O-])O2**

conformer	shape	relative energy (kcal/mol)
1	O1-C2-C3-N4 -15°; N4-C5-C6-O7 -139°; C5-C6-O8-C9 -178°; C6-O8-C9-C10 -156°; O19-C20-N21-O22 -82°	0.00
2	O1-C2-C3-N4 -25°; N4-C5-C6-O7 -108°; C5-C6-O8-C9 -161°; C6-O8-C9-C10 -167°; O19-C20-N21-O22 -82°	2.77
3	O1-C2-C3-N4 -15°; N4-C5-C6-O7 -122°; C5-C6-O8-C9 -171°; C6-O8-C9-C10 -163°; O19-C20-N21-O22 105°	2.94
4	O1-C2-C3-N4 6°; N4-C5-C6-O7 32°; C5-C6-O8-C9 -175°; C6-O8-C9-C10 -157°; O19-C20-N21-O22 -54°	3.23
5	O1-C2-C3-N4 -18°; N4-C5-C6-O7 -118°; C5-C6-O8-C9 -168°; C6-O8-C9-C10 -160°; O19-C20-N21-O22 93°	3.42

**C=C[C@H](S)S/C=C/SC**

conformer	shape	relative energy (kcal/mol)
1	C1-C2-C3-S4 -125°; C2-C3-S4-H14 -173°; C2-C3-S5-C6 -68°; C3-S5-C6-C7 -136°; C6-C7-S8-C9 -150°	0.00
2	C1-C2-C3-S4 -126°; C2-C3-S4-H14 -173°; C2-C3-S5-C6 -69°; C3-S5-C6-C7 134°; C6-C7-S8-C9 148°	0.29
3	C1-C2-C3-S4 -114°; C2-C3-S4-H14 -170°; C2-C3-S5-C6 60°; C3-S5-C6-C7 -138°; C6-C7-S8-C9 -149°	0.68
4	C1-C2-C3-S4 -122°; C2-C3-S4-H14 59°; C2-C3-S5-C6 -179°; C3-S5-C6-C7 -137°; C6-C7-S8-C9 -146°	0.86
5	C1-C2-C3-S4 -121°; C2-C3-S4-H14 67°; C2-C3-S5-C6 -170°; C3-S5-C6-C7 137°; C6-C7-S8-C9 147°	1.00